**Geometry and vibrations (calculated, isolated molecules, Å, at the energy minimum)**

CN(/C=C\CC(=O)O)C[Si](C)(C)C, C9H19NO2Si

32
C9H19NO2Si
C -0.4485 -1.4267 2.2922
N -0.0870 -0.7345 1.0480
O 2.6325 2.8433 1.6147
H 0.3184 -1.2648 3.0454
H 1.0736 -0.5841 -2.5060
H -1.9147 2.4170 -1.9561
H 1.2599 0.8940 -1.5554
H -1.2202 2.3135 -0.3406
H -1.7928 -1.6991 -3.0536
H 3.2759 -0.9711 0.6970
H 0.2842 0.9765 1.2268
H -2.3295 -0.1317 -3.6540
H -1.0427 -2.0490 -0.3081
H 0.5303 0.9606 -3.1582
C 2.3438 -0.5913 1.0910
C 2.4317 0.5057 2.1203
C 1.9435 1.8600 1.6187
C -1.0969 -0.9941 0.0054
H 1.8374 0.2584 3.0032
H 3.4587 0.6418 2.4421
H 1.2612 -1.8949 -0.1532
C 0.6034 0.3651 -2.2461
O 0.6722 1.8899 1.2020
H -1.3925 -1.0281 2.6582
H -2.8385 1.6698 -0.6558
C -1.8351 1.7856 -1.0692
Si -1.1008 0.1350 -1.5244
H -0.5574 -2.5044 2.1289
H -3.2008 -0.9126 -2.3387
H -2.0809 -0.8703 0.4673
C 1.2187 -1.1243 0.6116
C -2.2071 -0.7355 -2.7537

Harmonic vibrations (cm^-1): 30, 53, 74, 95, 104, 124, 153, 161, 172, 182, 193, 197, 214, 222, 235, 251, 272, 334, 363, 369, 448, 526, 595, 608, 636, 682, 684, 700, 708, 718, 741, 778, 785, 823, 867, 874, 881, 888, 900, 961, 971, 984, 1014, 1065, 1126, 1157, 1186, 1224, 1254, 1288, 1290, 1293, 1300, 1302, 1320, 1335, 1412, 1449, 1456, 1459, 1462, 1467, 1472, 1476, 1480, 1485, 1498, 1504, 1514, 1702, 1829, 2942, 2999, 3026, 3028, 3028, 3047, 3049, 3099, 3105, 3106, 3108, 3111, 3121, 3124, 3127, 3142, 3146, 3164, 3195
Zero-point energy: 7.380 eV
Entropy at 298.15 K (vibrations below 60 cm^-1 counted as 60): 545.4 J/(mol K)
Rotational constants (GHz): 0.984, 0.458, 0.391

CN(/C=C/CC(=O)O)Cc1ccco1, C10H13NO3

27
C10H13NO3
H -1.1944 0.9309 2.9186
C 0.5836 -0.0855 1.3176
H 0.9983 1.9563 0.9897
C -0.7279 -2.4099 -3.0722
H -3.4073 3.3460 1.7437
C 0.3901 1.2265 1.5049
H -0.3954 2.4706 3.0916
C 2.4252 0.1997 -0.2153
C 0.2575 -1.7311 -1.2399
N 1.5770 -0.6807 0.5589
H 2.1005 -2.4183 -0.4504
H 0.7490 -2.5747 0.6573
C -0.5945 -0.7378 -1.6009
C -0.7259 1.7385 2.3523
O -2.7395 2.9747 2.3332
O -1.9029 2.3986 0.3381
H -1.9758 -0.6610 -3.3818
O 0.1909 -2.7626 -2.1294
H -0.8965 -3.1273 -3.8531
C 1.1995 -1.9192 -0.0917
H 2.9245 0.8971 0.4554
C -1.8183 2.3888 1.5377
C -1.2375 -1.1861 -2.8028
H 1.8693 0.7729 -0.9651
H 3.1815 -0.3967 -0.7203
H -0.7567 0.1899 -1.0779
H -0.0745 -0.7996 1.8021

Harmonic vibrations (cm^-1): 19, 29, 50, 58, 91, 115, 187, 196, 231, 239, 289, 314, 330, 414, 446, 494, 524, 610, 611, 631, 647, 672, 718, 747, 803, 844, 866, 891, 892, 900, 946, 952, 964, 1001, 1037, 1102, 1105, 1119, 1151, 1156, 1167, 1200, 1217, 1243, 1265, 1272, 1302, 1335, 1374, 1383, 1404, 1414, 1431, 1460, 1462, 1488, 1496, 1523, 1549, 1635, 1722, 1815, 3000, 3034, 3046, 3085, 3087, 3087, 3132, 3148, 3195, 3245, 3264, 3292, 3775
Zero-point energy: 6.009 eV
Entropy at 298.15 K (vibrations below 60 cm^-1 counted as 60): 496.0 J/(mol K)
Rotational constants (GHz): 1.076, 0.375, 0.302

CN(/C=C\CCO)C[C@H]1CO1, C8H15NO2

26
C8H15NO2
H 0.9167 1.3578 -1.3564
H 2.4842 2.1409 -1.2141
C 1.9134 -1.2879 -0.8265
H 1.0890 0.8570 0.8309
H 3.5605 0.0225 -0.6475
N -0.0218 -0.6219 0.5492
O 1.7144 1.5481 0.5478
H -1.0560 -0.4068 2.3619
H -1.2218 1.8166 0.3913
H -1.0090 -2.0694 1.7531
C 1.8796 1.3191 -0.8324
C -1.1866 -0.2769 -0.2718
H 2.8137 0.0068 -2.2249
C 2.5905 0.0140 -1.1534
H 2.4117 -2.1586 -1.2388
C -3.2825 1.1946 -0.0518
O -2.8600 0.7810 1.2485
H -0.8357 -0.0994 -1.2882
C -1.8685 0.9607 0.2286
C -0.4347 -1.1393 1.8546
H 0.4505 -1.3354 2.4551
H 0.5359 -2.6129 0.0113
H -3.8397 0.4487 -0.6052
C 0.8241 -1.5684 -0.1069
H -3.6530 2.2090 -0.1130
H -1.9149 -1.0999 -0.3014

Harmonic vibrations (cm^-1): 37, 45, 70, 116, 159, 179, 208, 232, 246, 320, 341, 381, 404, 470, 482, 516, 710, 766, 790, 805, 811, 869, 875, 934, 968, 983, 987, 1003, 1054, 1082, 1099, 1127, 1134, 1163, 1165, 1170, 1198, 1223, 1244, 1278, 1292, 1302, 1318, 1371, 1396, 1408, 1434, 1456, 1460, 1471, 1482, 1497, 1509, 1511, 1515, 1536, 1718, 2971, 2980, 2988, 3017, 3054, 3081, 3088, 3093, 3104, 3113, 3141, 3151, 3156, 3209, 3534
Zero-point energy: 6.199 eV
Entropy at 298.15 K (vibrations below 60 cm^-1 counted as 60): 451.2 J/(mol K)
Rotational constants (GHz): 1.751, 0.672, 0.588

CN(/C=C\CCO)CCF, C7H14FNO

24
C7H14FNO
H -2.2268 -0.6176 0.0937
H -2.9749 -0.2876 -1.4547
C -0.1041 -1.3236 1.2294
H -0.2228 1.6974 -0.1643
H 1.1608 -0.8397 -1.8707
H 3.2309 0.9852 1.2725
C -2.1148 1.4266 -0.5094
H 2.7966 -0.8242 -0.3849
C 2.2204 0.7313 0.9533
H 2.5310 -1.3430 1.2812
C -2.1035 -0.0668 -0.8344
H 1.5171 0.9306 1.7610
C -0.8541 -0.4364 -1.5816
C 0.3663 -0.7852 -1.1342
H -3.0252 1.6860 0.0293
H 0.4398 -1.7770 2.0579
H -2.0929 2.0079 -1.4360
C 2.1445 -0.7057 0.4817
H -0.5602 -0.3899 1.5721
F 1.8878 1.5827 -0.0996
H -0.8927 -2.0101 0.9292
N 0.8163 -1.1506 0.1269
H -0.8996 -0.2886 -2.6538
O -1.0398 1.7981 0.3355

Harmonic vibrations (cm^-1): 60, 91, 98, 104, 161, 183, 251, 260, 311, 322, 328, 424, 446, 500, 516, 586, 666, 756, 805, 856, 874, 911, 950, 966, 1013, 1067, 1075, 1094, 1104, 1122, 1161, 1197, 1228, 1250, 1282, 1295, 1320, 1349, 1392, 1398, 1410, 1419, 1436, 1451, 1464, 1480, 1493, 1502, 1511, 1515, 1545, 1702, 3008, 3015, 3032, 3048, 3061, 3086, 3090, 3093, 3120, 3122, 3134, 3142, 3166, 3786
Zero-point energy: 5.741 eV
Entropy at 298.15 K (vibrations below 60 cm^-1 counted as 60): 433.3 J/(mol K)
Rotational constants (GHz): 1.744, 1.004, 0.825